Calculated geometry of NC(=O)OC[C@H]1[C@H](OCc2nnon2)[C@H](S)C[C@@H]1N, C9H15N5O4S (gas phase, Å, at the energy minimum)

34
NC(=O)OC[C@H]1[C@H](OCc2nnon2)[C@H](S)C[C@@H]1N C9H15N5O4S
C -2.173 -1.053 -0.171
H -1.978 -0.116 2.357
C 2.838 -0.036 1.656
C -2.979 0.063 0.480
C -0.628 0.546 0.803
N 0.993 -1.331 -3.326
H 0.986 1.257 -1.242
H -1.784 2.182 2.800
C -2.002 0.594 1.523
O 2.859 -0.277 2.838
H -2.045 -1.854 0.563
H -3.917 -0.277 0.910
H 0.378 -0.844 2.118
H 4.769 -0.328 1.197
N -2.414 1.873 2.072
O 1.705 0.243 0.964
O -0.815 0.286 -1.621
H -2.412 2.583 1.351
C 0.453 0.725 -2.033
N 3.911 0.035 0.830
H -2.698 -0.884 -2.459
C 0.499 0.170 1.732
O 2.098 -2.108 -3.442
N 2.642 -0.569 -2.066
N 3.097 -1.589 -2.643
H -0.009 -1.188 -0.421
S -2.890 -1.888 -1.598
H -0.429 1.541 0.398
H -3.199 0.840 -0.257
H 3.748 -0.018 -0.162
C 1.334 -0.402 -2.484
H 0.566 0.846 2.585
H 0.288 1.404 -2.867
C -0.792 -0.426 -0.386

Rotational constants (GHz): 0.370, 0.301, 0.187